Geometry (calculated, gas phase, Å, at the energy minimum):

18
C6H7F3O2
O 1.632 -0.641 -1.204
H 1.423 -1.300 -0.530
C 1.132 0.572 -0.696
F -2.969 -0.988 1.952
F 1.227 1.617 -2.811
F 1.405 2.873 -1.034
C -0.375 0.651 -0.713
C -0.741 -1.059 1.045
H -0.817 1.359 -1.402
C -1.726 -1.569 2.077
H -1.332 -1.352 3.068
H 2.817 1.581 -1.619
C -1.201 -0.076 0.054
H 1.489 0.744 0.325
H -1.827 -2.646 1.958
O 0.395 -1.505 1.100
H -2.268 0.076 -0.016
C 1.735 1.661 -1.556
SMILES: O=C(/C=C\[C@@H](O)C(F)F)CF

40
C13H20N4O2S
C -1.681 3.827 -1.195
N -2.784 3.139 -1.033
C 0.198 -0.466 0.697
H -1.257 5.713 -2.032
H 0.360 -4.500 -0.957
H 0.879 -1.622 2.385
H -1.561 -2.497 0.850
C 0.385 -2.357 -1.067
S 1.258 0.038 -1.816
H 0.306 1.204 2.053
N -3.808 3.895 -1.554
O -0.212 2.310 -0.217
C -0.087 -3.892 1.629
H -3.820 5.810 -2.473
H -0.764 -0.176 0.263
H -0.714 -4.705 1.235
H -1.595 -2.733 2.568
C -0.917 -2.610 1.721
H 2.010 -1.379 -0.032
N -1.941 5.013 -1.804
C -3.279 5.007 -2.007
C -0.299 3.487 -0.808
H 1.869 0.524 1.631
H -0.693 -2.327 -0.925
C 1.958 1.453 -0.958
O 0.617 4.250 -1.025
C 0.890 0.799 1.225
H 0.540 -2.330 -2.149
C 0.978 -3.674 -0.575
H 1.777 -4.477 1.100
H 0.211 -4.176 2.640
C 1.024 -1.116 -0.424
N 1.142 -3.728 0.867
H 1.582 2.765 0.685
H 1.972 -3.783 -1.012
H 2.059 2.252 -1.690
H -0.592 -0.704 2.642
H 2.953 1.211 -0.580
C 1.108 1.902 0.214
C -0.075 -1.348 1.927
SMILES: O=C(O[C@@H]1CS[C@@H]2CCNCCC[C@H]2C1)c1nnc[nH]1

40
C13H20N4O2S
C 2.789 -1.699 1.275
O -2.799 0.337 -0.804
H 0.967 -2.356 0.360
H 2.593 -1.345 2.287
C 0.615 -0.315 0.782
H 4.688 0.413 -0.475
H 1.910 -1.276 -0.647
H 1.544 1.333 -0.250
H -0.976 -1.436 -0.133
C 3.746 1.311 1.072
H -2.137 0.323 1.155
H -0.974 2.188 -0.964
N -4.730 0.160 -2.641
C -4.652 -0.755 -1.635
H -6.128 0.271 -4.268
S -0.034 2.340 1.245
H -4.120 0.947 -2.772
H 2.272 2.308 2.219
H -2.160 2.636 0.274
C -1.733 0.528 0.164
O -3.544 -1.464 0.348
H 0.274 -0.505 1.806
N 3.907 0.216 0.133
H 3.858 2.236 0.505
H 4.848 -1.094 1.523
H 4.454 -1.752 -0.064
N -5.597 -1.653 -1.759
C 1.573 -1.449 0.378
C -3.625 -0.704 -0.573
N -6.323 -1.323 -2.879
C 2.375 1.329 1.744
H 2.320 0.604 2.553
C -1.325 1.976 0.048
C -0.593 -0.416 -0.158
C -5.787 -0.240 -3.385
H 2.952 -2.773 1.371
H -0.264 -0.214 -1.184
C 4.087 -1.099 0.729
H 4.520 1.310 1.854
C 1.212 1.101 0.766
SMILES: O=C(O[C@@H]1CS[C@H]2CCNCCC[C@@H]2C1)c1nnc[nH]1

30
C11H15NO2S
H -2.312 3.026 -1.034
C 0.077 0.883 0.899
H -0.900 -1.705 0.318
H 0.174 1.964 0.929
H 2.203 -0.506 -4.060
C 3.028 -1.612 -2.414
H 1.051 0.454 0.659
C -1.780 0.993 2.994
O 0.788 1.008 3.395
H -2.523 0.587 2.312
H 3.563 -2.681 -0.631
H 1.355 -2.368 0.438
H 3.993 -1.746 -2.883
C 2.787 -2.137 -1.150
C 2.022 -0.914 -3.075
H -1.458 2.890 0.511
H -1.750 2.078 2.955
C 0.530 -1.268 -1.204
C -0.971 0.385 -0.073
C -0.807 -1.042 -0.544
C 0.782 -0.742 -2.472
S -0.189 0.349 2.581
H -1.972 0.656 4.010
H -0.002 -0.198 -2.986
C 1.543 -1.965 -0.549
N -1.952 1.057 -0.529
H -3.169 2.457 0.382
O -0.280 -1.083 2.588
H -1.624 -1.244 -1.234
C -2.208 2.426 -0.133
SMILES: C/N=C(/Cc1ccccc1)CS(C)(=O)=O

23
C11H10FN
C -1.076 -0.027 0.312
C 0.940 -1.319 -0.439
C -0.435 0.751 1.278
H -2.745 -0.135 -1.027
H -2.542 3.405 1.374
C 2.765 -0.594 -1.482
H 0.910 0.358 -1.756
H -0.456 2.567 2.413
C 3.180 -1.623 -0.698
H -0.626 -2.082 0.726
H -3.681 2.048 -0.354
H 0.485 0.391 1.721
F 3.445 0.198 -2.303
H 1.942 -2.897 0.674
C -2.244 0.457 -0.271
C 2.001 -2.083 -0.027
C -2.774 1.687 0.109
H -1.090 -1.759 -0.931
N 1.426 -0.402 -1.351
C -0.509 -1.369 -0.092
C -0.962 1.977 1.662
H 4.184 -1.998 -0.615
C -2.135 2.449 1.078
SMILES: Fc1ccc(Cc2ccccc2)[nH]1